Calculated positions (Å), displacements from the relaxed shape (Å), forces (meV/Å, ±9) and work on the way back, half of force times distance (meV), distorted molecules. Atoms in the order of the SMILES, hydrogens last

OCC/C=C\P:

O1: at (0.407, 1.668, 0.818); moved by (0.156, -0.051, -0.134); force (-6168, 3273, -496); work (531)
C2: at (-0.972, 1.059, 0.985); moved by (-0.059, 0.091, -0.258); force (4482, -1972, 6467); work (1056)
C3: at (-1.234, -0.101, 0.144); moved by (-0.072, 0.025, -0.065); force (5068, -2077, 8384); work (481)
C4: at (-0.139, -1.018, 0.458); moved by (-0.095, 0.103, 0.247); force (4542, 3412, -13407); work (1696)
C5: at (0.887, -1.193, -0.680); moved by (-0.034, 0.021, 0.033); force (-3836, 1728, 3135); work (-135)
P6: at (0.978, -0.151, -2.288); moved by (-0.023, 0.134, -0.008); force (1335, -6872, -2333); work (466)
H7: at (1.060, 1.051, 0.841); moved by (0.083, -0.046, -0.007); force (2217, -3285, 167); work (-167)
H8: at (-0.795, 0.411, 2.347); moved by (0.052, -0.112, 0.106); force (-840, 1888, -3202); work (297)
H9: at (-1.806, 1.665, 1.146); moved by (-0.070, -0.015, -0.101); force (-374, 2015, -78); work (-2)
H10: at (-2.032, -0.570, 0.415); moved by (0.069, 0.057, -0.037); force (-5439, -2168, 1507); work (277)
H11: at (-1.296, 0.328, -0.647); moved by (-0.021, -0.005, 0.127); force (-432, 3461, -10558); work (675)
H12: at (-0.016, -1.630, 1.151); moved by (-0.015, 0.161, 0.086); force (369, -4888, 6391); work (121)
H13: at (1.670, -1.878, -0.534); moved by (-0.009, 0.102, 0.057); force (861, -920, 256); work (43)
H14: at (0.785, 0.832, -1.620); moved by (-0.055, -0.188, 0.148); force (-1080, 6466, 3589); work (313)
H15: at (2.420, -0.027, -2.337); moved by (0.012, 0.170, 0.003); force (-704, -63, 176); work (9)

Sum of the work: 5663 meV. Energy above the relaxed shape: 6017 meV

C=C[C@H]1CCC=C[C@@H]1C#N:

C1: at (-1.122, -2.263, -1.634); moved by (0.023, 0.014, -0.027); force (-139, 375, 2924); work (38)
C2: at (-0.521, -1.078, -1.464); moved by (-0.021, 0.037, 0.072); force (-310, -2798, -5370); work (242)
C3: at (-0.055, -0.476, -0.322); moved by (0.031, -0.021, -0.064); force (1227, 1189, 5979); work (185)
C4: at (1.439, -0.099, -0.216); moved by (0.030, 0.037, 0.029); force (1913, -2778, -3816); work (78)
C5: at (1.890, 0.360, 1.133); moved by (0.044, -0.042, 0.023); force (-4549, 811, -939); work (128)
C6: at (0.957, 1.463, 1.572); moved by (0.048, 0.004, -0.040); force (5045, 761, 4104); work (-41)
C7: at (-0.209, 1.652, 1.145); moved by (0.091, -0.025, 0.047); force (-6801, 2698, -1792); work (385)
C8: at (-0.795, 0.832, -0.053); moved by (0.074, -0.022, -0.017); force (-1022, 1056, 1345); work (61)
C9: at (-2.198, 0.565, 0.302); moved by (0.085, 0.005, 0.080); force (-8549, -1862, 591); work (344)
N10: at (-3.425, 0.307, 0.472); moved by (-0.033, -0.012, 0.025); force (8390, 1769, -975); work (161)
H11: at (-1.392, -2.696, -0.650); moved by (0.025, 0.125, 0.062); force (-145, -503, -935); work (62)
H12: at (-1.371, -2.748, -2.553); moved by (0.054, -0.040, 0.004); force (-60, 106, -268); work (4)
H13: at (-0.207, -0.687, -2.408); moved by (0.042, -0.104, 0.042); force (217, 1012, -548); work (60)
H14: at (-0.210, -1.226, 0.563); moved by (0.102, -0.102, -0.014); force (-59, 1442, -1143); work (69)
H15: at (1.764, 0.583, -1.122); moved by (0.148, -0.024, -0.102); force (-735, -884, 1933); work (142)
H16: at (1.948, -1.129, -0.501); moved by (-0.025, -0.096, 0.000); force (-500, 1945, 613); work (87)
H17: at (1.918, -0.397, 1.842); moved by (0.025, 0.015, 0.002); force (-613, -1756, 1306); work (20)
H18: at (2.807, 0.706, 1.207); moved by (-0.049, -0.104, 0.161); force (4621, 1827, -553); work (253)
H19: at (1.297, 2.193, 2.410); moved by (0.057, 0.117, -0.029); force (-341, -1568, -1365); work (82)
H20: at (-0.957, 2.538, 1.640); moved by (-0.026, 0.076, 0.147); force (2210, -2608, -1672); work (251)
H21: at (-0.827, 1.440, -0.985); moved by (0.008, 0.000, -0.024); force (200, -234, 580); work (6)

Sum of the work: 2617 meV. Energy above the relaxed shape: 2704 meV

CC(C)COC(=O)/C=C\c1ccc(C#N)cc1:

C1: at (0.334, 1.764, -0.758); moved by (-0.028, -0.009, 0.010); force (-992, 105, -865); work (-9)
C2: at (1.092, 1.195, -1.964); moved by (-0.008, 0.057, -0.026); force (-2971, -4253, 736); work (119)
C3: at (2.271, 1.903, -2.341); moved by (-0.049, -0.058, -0.011); force (3006, 2551, 69); work (148)
C4: at (1.524, -0.317, -1.562); moved by (-0.020, -0.045, 0.053); force (-386, 1352, -2657); work (97)
O5: at (0.274, -1.120, -1.344); moved by (-0.096, -0.067, -0.019); force (1722, 5422, -640); work (258)
C6: at (0.525, -2.300, -1.047); moved by (-0.067, 0.044, 0.007); force (8639, -3717, -859); work (374)
O7: at (1.737, -2.848, -1.120); moved by (0.065, 0.028, 0.001); force (-5222, 2148, 601); work (139)
C8: at (-0.611, -2.977, -0.742); moved by (0.046, 0.083, -0.057); force (-5609, -5383, 2533); work (425)
C9: at (-1.543, -2.694, 0.221); moved by (0.005, -0.056, 0.001); force (1499, 2402, -768); work (64)
C10: at (-1.465, -1.452, 1.037); moved by (-0.033, -0.022, -0.016); force (1922, -371, 899); work (35)
C11: at (-2.574, -0.638, 1.233); moved by (-0.020, -0.011, -0.036); force (2502, 1532, 2291); work (75)
C12: at (-2.474, 0.507, 2.087); moved by (-0.007, -0.014, 0.046); force (-1852, 48, -1251); work (23)
C13: at (-1.247, 0.870, 2.638); moved by (0.003, 0.004, 0.008); force (-2290, -772, -778); work (8)
C14: at (-1.194, 2.024, 3.413); moved by (-0.040, -0.030, -0.016); force (971, 3974, 2531); work (99)
N15: at (-1.072, 3.023, 4.048); moved by (0.006, 0.007, -0.021); force (-458, -2657, -1647); work (-7)
C16: at (-0.190, 0.042, 2.431); moved by (-0.062, -0.012, -0.018); force (3801, -1056, 1023); work (121)
C17: at (-0.216, -1.149, 1.725); moved by (0.008, -0.066, 0.059); force (-2649, 1063, -1322); work (85)
H18: at (-0.581, 1.182, -0.474); moved by (-0.067, -0.010, 0.011); force (891, 322, -424); work (34)
H19: at (0.011, 2.783, -0.976); moved by (-0.029, 0.000, 0.043); force (-4, 37, 102); work (-2)
H20: at (0.985, 1.794, 0.085); moved by (-0.034, -0.047, -0.017); force (513, 58, 749); work (16)
H21: at (0.385, 1.111, -2.859); moved by (-0.037, 0.030, -0.064); force (790, -23, 1157); work (52)
H22: at (2.872, 1.566, -3.187); moved by (0.030, 0.039, -0.003); force (-416, -498, -12); work (16)
H23: at (2.025, 2.934, -2.573); moved by (-0.004, -0.043, 0.019); force (-154, 303, -192); work (8)
H24: at (2.993, 2.026, -1.507); moved by (-0.032, 0.004, -0.008); force (-331, -328, -173); work (-5)
H25: at (2.245, -0.319, -0.712); moved by (0.047, -0.029, 0.027); force (-963, -317, -402); work (23)
H26: at (2.015, -0.754, -2.490); moved by (-0.063, -0.022, -0.044); force (-437, 297, 1439); work (21)
H27: at (-0.766, -4.008, -1.133); moved by (0.029, 0.003, 0.047); force (512, 938, -172); work (-5)
H28: at (-2.451, -3.201, 0.422); moved by (-0.019, 0.042, 0.042); force (-408, -1193, -364); work (29)
H29: at (-3.461, -0.881, 0.792); moved by (0.037, 0.015, -0.022); force (-2258, -491, -1068); work (34)
H30: at (-3.388, 1.175, 2.238); moved by (-0.056, 0.025, 0.044); force (1452, -1092, -186); work (58)
H31: at (0.781, 0.289, 2.931); moved by (-0.024, -0.030, 0.008); force (-959, -57, -515); work (-10)
H32: at (0.677, -1.714, 1.547); moved by (0.035, 0.005, 0.008); force (137, -343, 165); work (-2)

Sum of the work: 2320 meV. Energy above the relaxed shape: 2327 meV

C=CC[C@H]1C[C@H]1Cl:

C1: at (0.923, 2.501, -0.858); moved by (-0.115, 0.088, 0.115); force (8682, -4549, -1417); work (781)
C2: at (0.369, 1.550, -0.279); moved by (0.034, -0.059, -0.102); force (-7605, -1843, 7316); work (448)
C3: at (0.816, 0.253, 0.319); moved by (0.052, 0.024, 0.100); force (-1432, 884, -13891); work (721)
C4: at (-0.120, -0.855, -0.194); moved by (0.078, -0.042, 0.100); force (-821, 156, -2181); work (144)
C5: at (-0.404, -2.210, 0.420); moved by (-0.060, -0.074, 0.004); force (3311, 3102, 4783); work (205)
C6: at (-1.427, -1.226, 0.406); moved by (0.033, -0.084, -0.042); force (-4578, 2486, 57); work (181)
Cl7: at (-1.886, -0.325, 1.986); moved by (-0.050, 0.003, 0.029); force (327, -1038, -1315); work (29)
H8: at (1.951, 2.116, -1.233); moved by (-0.043, 0.011, 0.144); force (-956, 1169, 410); work (-57)
H9: at (0.653, 3.253, -1.345); moved by (-0.027, -0.143, -0.106); force (-2960, 6509, -3061); work (263)
H10: at (-0.675, 1.898, 0.258); moved by (-0.054, -0.043, 0.046); force (1785, -1192, -1646); work (60)
H11: at (0.866, 0.091, 1.183); moved by (0.048, -0.067, -0.123); force (603, -895, 13083); work (760)
H12: at (1.773, 0.134, -0.111); moved by (0.011, 0.110, 0.062); force (1390, -801, -413); work (49)
H13: at (-0.314, -0.896, -1.270); moved by (-0.007, -0.067, 0.101); force (720, 383, 140); work (8)
H14: at (-0.489, -2.983, -0.168); moved by (-0.002, 0.054, -0.005); force (-178, -4131, -2715); work (105)
H15: at (0.196, -2.267, 1.381); moved by (-0.021, -0.012, 0.050); force (-1118, -587, -1148); work (13)
H16: at (-2.430, -1.341, -0.289); moved by (-0.074, -0.002, -0.170); force (2829, 347, 1999); work (275)

Sum of the work: 3987 meV. Energy above the relaxed shape: 4002 meV